## Reaction thermochemistry (computed, isolated molecules, 298.15 K, machine-learned potential, ±3 kJ/mol)

reaction,ΔH (kJ/mol)
N#CCNc1cccc(C(=O)O)c1 + C → C#N + CCNc1cccc(C(=O)O)c1,21.8
N#CCNc1cccc(C(=O)O)c1 + ClCl → N#CC(Cl)Nc1cccc(C(=O)O)c1 + Cl,-113.3
N#CCNc1cccc(C(=O)O)c1 + CN → CNC(=O)c1cccc(NCC#N)c1 + O,-26.2
N#CCNc1cccc(C(=O)O)c1 → N#CCNc1ccccc1 + O=C=O,-16.6
N#CCNc1cccc(C(F)(F)F)c1 + ClCl → N#CC(Cl)Nc1cccc(C(F)(F)F)c1 + Cl,-111.9
N#CCNc1cccc(C(F)(F)F)c1 + O → NC(=O)CNc1cccc(C(F)(F)F)c1,-93.4
N#CCNc1cccc(C(F)(F)F)c1 + ClCl → N#CCNc1cc(Cl)cc(C(F)(F)F)c1 + Cl,-118.7
N#CCNc1cccc(C(F)(F)F)c1 + ClCl → N#CCNc1ccc(Cl)c(C(F)(F)F)c1 + Cl,-107.1
N#CCNc1cccc(C(N)=O)c1 + ClCl → N#CC(Cl)Nc1cccc(C(N)=O)c1 + Cl,-112.0
N#CCNc1cccc(C(N)=O)c1 + ClCl → N#CCNc1ccc(Cl)c(C(N)=O)c1 + Cl,-110.3
N#CCNc1cccc(C(N)=O)c1 + O → NC(=O)CNc1cccc(C(N)=O)c1,-92.4
N#CCNc1cccc(C(N)=O)c1 + O → N + N#CCNc1cccc(C(=O)O)c1,1.7
N#CCNc1cccc(C=O)c1 + ClCl → N#CCNc1cc(Cl)cc(C=O)c1 + Cl,-119.3
N#CCNc1cccc(C=O)c1 + OO → N#CCNc1cccc(C(=O)O)c1 + O,-363.9
N#CCNc1cccc(C=O)c1 + ClCl → N#CCNc1cc(C=O)ccc1Cl + Cl,-125.4
N#CCNc1cccc(C=O)c1 + CN → CN=Cc1cccc(NCC#N)c1 + O,-23.0
N#CCNc1cccc(CN)c1 + ClCl → N#CCNc1cccc(C(N)Cl)c1 + Cl,-144.3
N#CCNc1cccc(CN)c1 + O → NCc1cccc(NCC(N)=O)c1,-92.0
N#CCNc1cccc(CN)c1 + ClCl → N#CCNc1cc(Cl)cc(CN)c1 + Cl,-125.4
N#CCNc1cccc(CN)c1 + O[N+](=O)[O-] → N#CCNc1cc(CN)ccc1[N+](=O)[O-] + O,-137.3
N#CCNc1cccc(CO)c1 → N#CCNc1cccc(C=O)c1 + [H][H],55.9
N#CCNc1cccc(CO)c1 + ClCl → N#CC(Cl)Nc1cccc(CO)c1 + Cl,-117.4
N#CCNc1cccc(CO)c1 + C → CO + Cc1cccc(NCC#N)c1,17.5
N#CCNc1cccc(CO)c1 + ClCl → N#CCNc1cccc(C(O)Cl)c1 + Cl,-139.8
N#CCNc1cccc(F)c1 + O[N+](=O)[O-] → N#CCNc1cc(F)cc([N+](=O)[O-])c1 + O,-121.3
N#CCNc1cccc(F)c1 + ClCl → N#CCNc1cc(F)cc(Cl)c1 + Cl,-119.7
N#CCNc1cccc(F)c1 + ClCl → N#CC(Cl)Nc1cccc(F)c1 + Cl,-113.0
N#CCNc1cccc(F)c1 + O → NC(=O)CNc1cccc(F)c1,-93.0
N#Cc1cccc(NCBr)c1 + ClCl → N#Cc1cccc(NCBr)c1Cl + Cl,-117.6
N#Cc1cccc(NCBr)c1 + N → N#Cc1cccc(NCN)c1 + Br,19.2
N#Cc1cccc(NCBr)c1 + C → C#N + Cc1cccc(NCBr)c1,35.5
N#Cc1cccc(NCBr)c1 + ClCl → N#Cc1cc(Cl)cc(NCBr)c1 + Cl,-117.7
N#Cc1cccc(NCC(F)(F)F)c1 + O → NC(=O)c1cccc(NCC(F)(F)F)c1,-75.2
N#Cc1cccc(NCC(F)(F)F)c1 + C → C#N + Cc1cccc(NCC(F)(F)F)c1,37.6
N#Cc1cccc(NCC(F)(F)F)c1 + O[N+](=O)[O-] → N#Cc1ccc([N+](=O)[O-])c(NCC(F)(F)F)c1 + O,-123.2
N#Cc1cccc(NCC(F)(F)F)c1 + C → CCNc1cccc(C#N)c1 + FC(F)F,24.1
N#Cc1cccc(NCC2CC2)c1 + C → C#N + Cc1cccc(NCC2CC2)c1,42.0
N#Cc1cccc(NCC2CC2)c1 + ClCl → N#Cc1cccc(NC(Cl)C2CC2)c1 + Cl,-138.9
N#Cc1cccc(NCC2CC2)c1 + O[N+](=O)[O-] → N#Cc1cccc(NCC2CC2)c1[N+](=O)[O-] + O,-104.9
N#Cc1cccc(NCC2CC2)c1 + [H][H] → CC(C)CNc1cccc(C#N)c1,-156.5
N#Cc1cccc(NCCN)c1 + O → NCCNc1cccc(C(N)=O)c1,-71.5
N#Cc1cccc(NCCN)c1 + ClCl → N#Cc1cc(Cl)cc(NCCN)c1 + Cl,-120.3
N#Cc1cccc(NCCN)c1 + ClCl → N#Cc1cccc(NC(Cl)CN)c1 + Cl,-146.0
N#Cc1cccc(NCCN)c1 + ClCl → N#Cc1cc(NCCN)ccc1Cl + Cl,-113.6
N#Cc1cccc(NCCO)c1 + ClCl → N#Cc1cc(NCCO)ccc1Cl + Cl,-112.6
N#Cc1cccc(NCCO)c1 + C → CCNc1cccc(C#N)c1 + CO,26.8
N#Cc1cccc(NCCO)c1 + ClCl → N#Cc1ccc(Cl)c(NCCO)c1 + Cl,-124.1
N#Cc1cccc(NCCO)c1 + ClCl → N#Cc1cccc(NCC(O)Cl)c1 + Cl,-141.8